Conformers, calculated (gas phase, atoms numbered as in the SMILES, hydrogens last, from a machine-learned potential, ±0.1 kcal/mol)

N#C[C@@H]1CC[C@@H]2CCC[C@@H](CS[C@H]3CCCCN3)[C@H]2CC1

conformer	shape	energy above the lowest (kcal/mol)
1	C9-C10-C11-S12 -64°; C10-C11-S12-C13 -71°; C11-S12-C13-C14 -51°; C5 on C6 equatorial; C11 on C10 axial; C20 on C19 equatorial; S12 on C13 equatorial	0.00
2	C9-C10-C11-S12 -156°; C10-C11-S12-C13 -90°; C11-S12-C13-C14 179°	1.74
3	C9-C10-C11-S12 -68°; C10-C11-S12-C13 -174°; C11-S12-C13-C14 171°	4.17
4	C9-C10-C11-S12 -70°; C10-C11-S12-C13 142°; C11-S12-C13-C14 178°	4.60
5	C9-C10-C11-S12 -76°; C10-C11-S12-C13 162°; C11-S12-C13-C14 170°	4.86

COC(=O)/C=C/C(N)=O

conformer	shape	energy above the lowest (kcal/mol)
1	C1-O2-C3-O4 0°; O2-C3-C5-C6 -180°; C5-C6-C7-N8 -180°; C6-C7-N8-H15 0°	0.00
2	C1-O2-C3-O4 0°; O2-C3-C5-C6 0°; C5-C6-C7-N8 -179°; C6-C7-N8-H15 177°	0.96
3	C1-O2-C3-O4 0°; O2-C3-C5-C6 179°; C5-C6-C7-N8 -28°; C6-C7-N8-H15 -174°	1.73
4	C1-O2-C3-O4 0°; O2-C3-C5-C6 -1°; C5-C6-C7-N8 26°; C6-C7-N8-H15 21°	1.98

CC[C@@H](O)/C=C/C=O

conformer	shape	energy above the lowest (kcal/mol)
1	C1-C2-C3-O4 62°; C2-C3-O4-H15 -178°; C2-C3-C5-C6 118°; C5-C6-C7-O8 180°	0.00
2	C1-C2-C3-O4 176°; C2-C3-O4-H15 -179°; C2-C3-C5-C6 119°; C5-C6-C7-O8 -180°	0.06
3	C1-C2-C3-O4 -61°; C2-C3-O4-H15 -173°; C2-C3-C5-C6 -115°; C5-C6-C7-O8 180°	0.20
4	C1-C2-C3-O4 -61°; C2-C3-O4-H15 -178°; C2-C3-C5-C6 114°; C5-C6-C7-O8 179°	0.75
5	C1-C2-C3-O4 174°; C2-C3-O4-H15 -51°; C2-C3-C5-C6 104°; C5-C6-C7-O8 179°	0.95

CC(=O)N(c1c(C)[nH]c2c1CCC2)C(F)(F)S(C)(=O)=O

conformer	shape	energy above the lowest (kcal/mol)
1	C1-C2-N4-C5 0°; C2-N4-C5-C6 81°; C2-N4-C14-F15 60°; N4-C14-S17-C18 105°	0.00
2	C1-C2-N4-C5 -12°; C2-N4-C5-C6 109°; C2-N4-C14-F15 -179°; N4-C14-S17-C18 -105°	0.29
3	C1-C2-N4-C5 -9°; C2-N4-C5-C6 96°; C2-N4-C14-F15 62°; N4-C14-S17-C18 178°	2.01